Tautomeric equilibria (computed, isolated molecules, 298.15 K, machine-learned potential, ±0.5 kcal/mol)

tautomer A	tautomer B	ΔH (A to B) (kcal/mol)	ΔG (A to B) (kcal/mol)
CC(=O)OOC(=O)CCN	CC(=O)OOC(O)=CCN	22.5	22.2
CC(=O)OOC(=O)CCN	C=C(O)OOC(=O)CCN	23.5	24.2
CC(=O)OOC(=O)CCl	C=C(O)OOC(=O)CCl	23.4	24.4